Electron affinities of radicals, calculated (isolated molecules, 298.15 K, ±0.5 kcal/mol)

radical	anion	electron affinity (kcal/mol)
C=C[C](CN)C(=O)NCC(C)=O	C=C[C-](CN)C(=O)NCC(C)=O	40.0
C[C](CCNC(C)=O)C(N)=O	CC(=O)NCC[C-](C)C(N)=O	43.5
C=CC(CN)C(=O)N[CH]C(C)=O	C=CC(CN)C(=O)N[CH-]C(C)=O	43.5
[CH2]C(=O)NCCC(C)C(N)=O	[CH2-]C(=O)NCCC(C)C(N)=O	49.2
[CH2]C(=O)CNC(=O)C(C=C)CN	C=CC(CN)C(=O)NCC([CH2-])=O	55.5
[CH2]S(=O)(=O)CC(=O)Nc1cccc(C=O)c1	[CH2-]S(=O)(=O)CC(=O)Nc1cccc(C=O)c1	69.9
C=CC(CN)C(=O)[N]CC(C)=O	C=CC(CN)C(=O)[N-]CC(C)=O	77.6
CC(=O)NCCC(C)C([NH])=O	CC(=O)NCCC(C)C([NH-])=O	78.6
CS(=O)(=O)[CH]C(=O)Nc1cccc(C=O)c1	CS(=O)(=O)[CH-]C(=O)Nc1cccc(C=O)c1	82.2
CS(=O)(=O)CC(=O)[N]c1cccc(C=O)c1	CS(=O)(=O)CC(=O)[N-]c1cccc(C=O)c1	82.8